Computed positions (Å) and forces (eV/Å, ±0.009), distorted molecules. Atoms in the order of the SMILES, hydrogens last

CC(=O)/N=C\Oc1ccccc1:

Energy above the relaxed shape: 0.465 eV

C1: at (-0.408, 2.081, 3.323); force (-0.861, -0.328, -2.152)
C2: at (-1.417, 1.106, 2.669); force (0.570, 0.603, 0.455)
O3: at (-1.878, 0.143, 3.240); force (0.111, 0.510, -0.535)
N4: at (-1.798, 1.519, 1.354); force (0.972, -1.317, -0.420)
C5: at (-1.137, 0.994, 0.379); force (-3.271, 2.540, 0.419)
O6: at (-0.120, 0.210, 0.483); force (2.310, -1.708, 0.144)
C7: at (0.276, -0.473, -0.670); force (-0.181, -0.111, -0.214)
C8: at (1.629, -0.532, -0.990); force (0.735, 2.254, 3.804)
C9: at (2.085, -1.254, -2.033); force (0.368, -0.129, -0.704)
C10: at (1.181, -1.876, -2.839); force (-1.981, -0.832, -1.534)
C11: at (-0.219, -1.792, -2.592); force (1.589, 0.095, 0.832)
C12: at (-0.676, -1.112, -1.456); force (0.717, -0.156, -0.643)
H13: at (-0.241, 1.748, 4.297); force (0.323, -0.277, 1.557)
H14: at (0.519, 2.040, 2.730); force (-0.275, 0.124, 0.226)
H15: at (-0.827, 3.089, 3.270); force (0.200, -0.144, 0.123)
H16: at (-1.460, 1.252, -0.627); force (0.170, -0.026, -0.048)
H17: at (2.350, 0.017, -0.264); force (-1.300, -1.004, -1.428)
H18: at (3.124, -1.283, -2.255); force (0.616, -0.089, -0.079)
H19: at (1.511, -2.409, -3.736); force (-0.088, 0.100, 0.419)
H20: at (-0.901, -2.339, -3.200); force (-0.359, -0.139, -0.419)
H21: at (-1.718, -1.091, -1.221); force (-0.365, 0.036, 0.197)

COc1ncccc1NC(C)=O:

Energy above the relaxed shape: 4.717 eV

C1: at (-0.954, -1.042, 2.890); force (-0.158, -0.259, -0.156)
O2: at (-0.706, -0.845, 1.499); force (-1.606, -1.913, 3.220)
C3: at (0.070, 0.219, 1.181); force (-1.949, -2.341, 3.720)
N4: at (0.539, 0.995, 2.126); force (1.175, 1.654, -0.263)
C5: at (1.303, 2.038, 1.748); force (-0.777, -0.963, 1.394)
C6: at (1.600, 2.307, 0.431); force (-0.536, -0.977, -1.952)
C7: at (1.096, 1.472, -0.573); force (-1.513, -1.909, 2.109)
C8: at (0.074, 0.076, -0.087); force (11.300, 16.049, -1.388)
N9: at (-0.270, -0.537, -1.060); force (-5.166, -8.065, -5.004)
C10: at (-0.200, -0.569, -2.427); force (0.420, 0.490, -0.894)
C11: at (-0.983, -1.697, -3.055); force (0.015, 0.000, 0.118)
O12: at (0.413, 0.246, -3.087); force (-0.130, -0.159, 0.222)
H13: at (-1.585, -1.923, 2.947); force (-0.015, -0.007, 0.100)
H14: at (-1.460, -0.179, 3.315); force (-0.024, 0.008, 0.032)
H15: at (-0.022, -1.203, 3.427); force (0.006, -0.012, 0.031)
H16: at (1.678, 2.661, 2.547); force (-0.015, -0.012, 0.038)
H17: at (2.218, 3.154, 0.173); force (0.039, 0.052, -0.047)
H18: at (1.304, 1.645, -1.614); force (-0.105, -0.155, -0.082)
H19: at (-0.800, -1.257, -0.598); force (-0.972, -1.543, -1.212)
H20: at (-1.058, -2.565, -2.404); force (-0.001, 0.009, 0.001)
H21: at (-0.501, -1.975, -3.986); force (0.011, 0.040, 0.011)
H22: at (-1.989, -1.345, -3.279); force (-0.001, 0.013, 0.003)